**Calculated conformers (gas phase, atoms numbered as in the SMILES, hydrogens last, from a machine-learned potential, ±0.4 kJ/mol)**

**C[C@@](F)(c1cccc(/C(Cl)=N/O)c1Br)[C@H]1CCNO1**

conformer: shape | ΔE (kJ/mol)
- 1: C1-C2-C4-C5 -117°; C7-C8-C9-Cl10 102°; C9-N11-O12-H26 179°; C1-C2-C15-C16 62° | 0.00
- 2: C1-C2-C4-C5 46°; C7-C8-C9-Cl10 -103°; C9-N11-O12-H26 -179°; C1-C2-C15-C16 175° | 9.82
- 3: C1-C2-C4-C5 47°; C7-C8-C9-Cl10 -101°; C9-N11-O12-H26 -179°; C1-C2-C15-C16 -177° | 10.70
- 4: C1-C2-C4-C5 46°; C7-C8-C9-Cl10 100°; C9-N11-O12-H26 179°; C1-C2-C15-C16 -176° | 10.73
- 5: C1-C2-C4-C5 103°; C7-C8-C9-Cl10 105°; C9-N11-O12-H26 179°; C1-C2-C15-C16 68° | 17.77

**C[C@@](F)(c1cccc(/C(Cl)=N\O)c1Br)[C@@H]1CCNO1**

- 1: C1-C2-C4-C5 -114°; C7-C8-C9-Cl10 84°; C9-N11-O12-H26 -179°; C1-C2-C15-C16 173° | 0.00
- 2: C1-C2-C4-C5 -116°; C7-C8-C9-Cl10 87°; C9-N11-O12-H26 -179°; C1-C2-C15-C16 162° | 6.33
- 3: C1-C2-C4-C5 -116°; C7-C8-C9-Cl10 -86°; C9-N11-O12-H26 178°; C1-C2-C15-C16 163° | 6.37
- 4: C1-C2-C4-C5 21°; C7-C8-C9-Cl10 -94°; C9-N11-O12-H26 178°; C1-C2-C15-C16 56° | 16.94